**Pair of linked rings of single atoms of B and N, B12N12, calculated**

Start (Å):
B 2.94 -0.05 -0.06
B 2.37 1.41 -0.10
B 1.26 2.32 -0.03
B -0.09 2.60 0.01
B -1.48 2.47 0.08
B -2.35 1.29 0.07
B -2.63 0.03 0.03
B -2.37 -1.29 -0.06
B -1.41 -2.36 0.01
B 0.00 -2.74 -0.01
B 1.35 -2.24 -0.05
B 2.37 -1.34 -0.12
N 5.69 0.04 -0.03
N 5.14 -0.04 1.31
N 3.98 0.04 2.34
N 2.96 0.01 2.60
N 1.32 0.01 2.41
N 0.54 0.07 1.30
N 0.25 0.07 -0.03
N 0.55 0.00 -1.32
N 1.36 -0.02 -2.46
N 2.83 0.03 -2.67
N 4.07 -0.01 -2.33
N 5.00 -0.04 -1.38

Relaxed: B12N6 and 3 N2
Energy released: 39.6 eV, ±2%

Heated to 2200 K, 1.5 ps at each temperature: B12N2 and 5 N2 (nitrogen)


**Pair of linked rings of single atoms of Mg and O, Mg11O13**

Start (Å):
Mg 4.12 -0.01 -0.05
Mg 3.41 2.00 -0.06
Mg 1.91 3.35 0.01
O 0.04 3.97 -0.09
O -2.04 3.60 0.02
O -3.47 1.97 0.05
O -3.98 0.08 -0.03
O -3.44 -1.93 0.08
Mg -2.12 -3.60 -0.06
O -0.02 -3.92 0.02
Mg 1.90 -3.38 -0.08
Mg 3.50 -2.09 0.01
O 8.28 0.03 -0.06
Mg 7.54 0.05 2.08
O 6.09 0.13 3.38
Mg 4.13 -0.08 3.99
O 1.97 0.06 3.55
O 0.70 -0.05 1.91
O 0.25 0.01 -0.14
O 0.69 -0.01 -2.06
Mg 1.97 0.07 -3.55
Mg 4.19 0.01 -3.85
Mg 6.00 0.06 -3.41
O 7.61 -0.06 -2.01

Relaxed: Mg11O13
Energy released: 1282 kcal/mol, ±2%

Relaxed positions (Å):
Mg 4.79 1.47 0.12
Mg 2.77 3.56 1.25
Mg -0.50 2.75 0.25
O -2.04 3.73 1.01
O -1.51 2.88 1.94
O -2.29 -6.08 -1.18
O -2.00 -5.44 -2.33
O -2.11 -5.26 -0.12
Mg -1.53 -3.76 -1.33
O -0.96 -2.08 -1.40
Mg -0.15 -0.51 -1.09
Mg 2.92 -0.93 -0.01
O 6.55 0.73 -0.49
Mg 6.19 -0.68 1.51
O 6.15 0.14 3.15
Mg 4.61 1.01 2.73
O 4.23 2.56 1.64
O 4.29 -0.17 1.06
O 1.32 3.40 0.17
O -0.12 1.35 -0.99
Mg 1.65 2.03 -1.17
Mg 3.85 0.77 -2.76
Mg 6.24 -0.47 -2.05
O 6.92 -0.76 -0.28

Heated to 2200 K, 1.5 ps at each temperature: Mg11O11 and O2


**Spiral of single atoms of H, Na and O, Na9H9O10**

Start (Å):
O (-0.41, 1.08, 0.00); Na (-1.45, -1.87, -0.07); O (0.18, -2.81, -0.04); H (2.07, -2.46, 0.02); Na (3.31, -1.08, -0.05); O (3.62, 0.88, -0.07); H (3.22, 2.58, 0.08); Na (1.85, 3.93, 0.08); O (-0.02, 4.70, 0.03); H (-1.88, 4.40, 0.09); Na (-3.43, 3.61, 0.06); O (-4.65, 2.21, 0.02); H (-5.39, 0.43, 0.02); Na (-5.38, -1.47, -0.08); O (-4.95, -3.18, -0.01); H (-3.61, -4.70, 0.04); Na (-1.97, -5.81, -0.09); O (-0.18, -6.36, -0.05); H (1.60, -6.35, -0.07); Na (3.43, -5.81, -0.12); O (4.87, -4.58, -0.10); H (6.17, -3.30, 0.03); Na (7.14, -1.45, -0.08); O (7.30, 0.35, 0.03); H (7.26, 2.08, -0.03); Na (6.53, 3.99, 0.01); O (5.40, 5.60, 0.01); H (4.01, 6.95, -0.06)

Relaxed: Na9H9O10
Energy released: 5475 kJ/mol, ±2%


**Star of single atoms of C, C21**

Start (Å):
C (0.06, 4.57, -0.00); C (-0.34, 3.26, 0.07); C (-0.86, 2.05, 0.06); C (-1.22, 0.93, 0.01); C (-1.63, -0.40, 0.02); C (-2.05, -1.75, 0.00); C (-2.39, -2.93, 0.11); C (-1.26, -2.61, -0.02); C (-0.19, -1.73, 0.01); C (0.99, -1.08, -0.03); C (1.89, -0.42, -0.07); C (3.18, 0.55, 0.07); C (4.15, 1.29, 0.07); C (1.96, 1.40, -0.08); C (0.72, 1.46, -0.10); C (-2.01, 1.53, 0.08); C (-3.39, 1.34, 0.02); C (-3.07, 0.46, 0.07); C (1.27, -2.68, -0.07); C (2.39, -3.44, 0.03); C (2.02, -1.71, -0.03)

Relaxed: C21
Energy released: 5077 kJ/mol, ±2%

Relaxed positions (Å):
C (0.27, 4.40, -0.04); C (-0.34, 3.26, -0.01); C (-1.30, 2.20, 0.01); C (-1.09, 0.83, 0.02); C (-2.12, -0.12, 0.06); C (-1.97, -1.54, 0.07); C (-2.42, -2.90, 0.10); C (-1.05, -2.51, 0.06); C (0.38, -2.58, 0.03); C (1.11, -1.40, 0.00); C (2.50, -1.27, -0.03); C (3.04, 0.04, -0.06); C (2.78, 1.23, -0.06); C (2.12, 2.41, -0.06); C (1.23, 3.27, -0.05); C (-2.67, 2.31, 0.04); C (-3.92, 1.83, 0.08); C (-3.25, 0.66, 0.07); C (1.37, -3.53, 0.02); C (2.66, -3.92, -0.00); C (2.88, -2.58, -0.03)